# Calculated conformers (gas phase, atoms numbered as in the SMILES, hydrogens last, from a machine-learned potential, ±0.4 kJ/mol)

## C[C@H]([C@H]1CCN[C@H]1OC(F)(F)F)[C@@H](CO)c1nnon1

conformer: shape | relative energy (kJ/mol)
1: C1-C2-C3-C4 62°; N6-C7-O8-C9 -89°; C7-O8-C9-F10 175°; C1-C2-C13-C14 -79°; C2-C13-C14-O15 60°; hydrogen bond O15-H···N17 2.21 Å | 0.00
2: C1-C2-C3-C4 60°; N6-C7-O8-C9 -88°; C7-O8-C9-F10 173°; C1-C2-C13-C14 -75°; C2-C13-C14-O15 65°; hydrogen bond O15-H···N20 2.21 Å | 4.46
3: C1-C2-C3-C4 -30°; N6-C7-O8-C9 -91°; C7-O8-C9-F10 175°; C1-C2-C13-C14 -55°; C2-C13-C14-O15 -171° | 13.76
4: C1-C2-C3-C4 60°; N6-C7-O8-C9 31°; C7-O8-C9-F10 -63°; C1-C2-C13-C14 -58°; C2-C13-C14-O15 -54° | 19.29
5: C1-C2-C3-C4 -161°; N6-C7-O8-C9 -87°; C7-O8-C9-F10 -67°; C1-C2-C13-C14 -59°; C2-C13-C14-O15 -166° | 20.97

## CO[C@](O)(Cc1ccncc1)P(C)C

1: C1-O2-C3-O4 -48°; O2-C3-O4-H18 -69°; O2-C3-C5-C6 69°; C3-C5-C6-C7 -84°; O2-C3-P12-C13 177° | 0.00
2: C1-O2-C3-O4 -64°; O2-C3-O4-H18 -63°; O2-C3-C5-C6 62°; C3-C5-C6-C7 93°; O2-C3-P12-C13 171° | 4.04
3: C1-O2-C3-O4 54°; O2-C3-O4-H18 69°; O2-C3-C5-C6 -61°; C3-C5-C6-C7 54°; O2-C3-P12-C13 161° | 5.32
4: C1-O2-C3-O4 -173°; O2-C3-O4-H18 -51°; O2-C3-C5-C6 62°; C3-C5-C6-C7 91°; O2-C3-P12-C13 -161° | 9.15

## CC(=O)C(=O)C[N+](=O)[O-]

1: C1-C2-C4-O5 -26°; C2-C4-C6-N7 -59°; C4-C6-N7-O8 163° | 0.00
2: C1-C2-C4-O5 0°; C2-C4-C6-N7 179°; C4-C6-N7-O8 -89° | 1.08

14
CC(=O)C(=O)C[N+](=O)[O-] conformer 1, 0.00 kJ/mol
C 2.1964 -0.2069 0.4854
C 0.9772 -0.0427 -0.3586
O 0.9021 0.6237 -1.3655
C -0.2723 -0.8180 0.0678
O -0.2022 -1.8332 0.7131
C -1.5877 -0.2797 -0.4598
N -1.7597 1.1285 0.0027
O -2.5853 1.8119 -0.5666
O -1.0691 1.4771 0.9528
H 3.0331 0.3077 0.0259
H 1.9940 0.2098 1.4727
H 2.4135 -1.2646 0.6231
H -1.6249 -0.2637 -1.5442
H -2.4151 -0.8500 -0.0488

14
CC(=O)C(=O)C[N+](=O)[O-] conformer 2, 1.08 kJ/mol
C -1.7486 1.3492 1.1008
C -1.0008 0.0900 0.8081
O -1.2409 -0.9945 1.2877
C 0.1629 0.1962 -0.1849
O 0.4581 1.2386 -0.7068
C 0.8857 -1.1137 -0.4366
N 1.9712 -0.8782 -1.4171
O 1.6836 -0.9948 -2.5965
O 3.0593 -0.5569 -0.9704
H -2.5433 1.1426 1.8091
H -1.0638 2.0977 1.4975
H -2.1532 1.7577 0.1756
H 1.3272 -1.4845 0.4835
H 0.2026 -1.8494 -0.8499

## C=C(/C=C/c1ccc(C)cc1)c1ccc(C)cc1

1: C1-C2-C3-C4 172°; C3-C4-C5-C6 -171°; C1-C2-C12-C13 -54° | 0.00
2: C1-C2-C3-C4 -172°; C3-C4-C5-C6 174°; C1-C2-C12-C13 -124° | 0.28
3: C1-C2-C3-C4 -36°; C3-C4-C5-C6 -9°; C1-C2-C12-C13 -31° | 6.22
4: C1-C2-C3-C4 41°; C3-C4-C5-C6 -161°; C1-C2-C12-C13 31° | 6.30
5: C1-C2-C3-C4 -36°; C3-C4-C5-C6 177°; C1-C2-C12-C13 -34° | 6.39

## C=C(/C=C\c1ccc(C)cc1)c1ccc(C)cc1

1: C1-C2-C3-C4 157°; C3-C4-C5-C6 -42°; C1-C2-C12-C13 -44° | 0.00
2: C1-C2-C3-C4 -49°; C3-C4-C5-C6 142°; C1-C2-C12-C13 152° | 5.73
3: C1-C2-C3-C4 -48°; C3-C4-C5-C6 141°; C1-C2-C12-C13 -29° | 5.90

## COCC(=O)CC(=O)c1cccs1

1: C1-O2-C3-C4 153°; O2-C3-C4-O5 160°; C3-C4-C6-C7 -50°; C4-C6-C7-O8 -28°; C6-C7-C9-C10 0° | 0.00
2: C1-O2-C3-C4 165°; O2-C3-C4-O5 161°; C3-C4-C6-C7 -57°; C4-C6-C7-O8 -17°; C6-C7-C9-C10 1° | 0.17
3: C1-O2-C3-C4 -166°; O2-C3-C4-O5 -160°; C3-C4-C6-C7 59°; C4-C6-C7-O8 12°; C6-C7-C9-C10 1° | 0.29
4: C1-O2-C3-C4 -165°; O2-C3-C4-O5 -160°; C3-C4-C6-C7 52°; C4-C6-C7-O8 31°; C6-C7-C9-C10 -175° | 3.10
5: C1-O2-C3-C4 171°; O2-C3-C4-O5 143°; C3-C4-C6-C7 -76°; C4-C6-C7-O8 95°; C6-C7-C9-C10 4° | 5.75